Geometry and vibrations (calculated, isolated molecules, Å, at the energy minimum):

C=C[C@@H](N/C=C\c1ccc(Cl)cc1)c1cccs1, C15H14ClNS:

32
C=C[C@@H](N/C=C\c1ccc(Cl)cc1)c1cccs1
H 2.557 -3.086 2.174
H -0.121 -0.343 0.817
H -2.153 1.210 -1.827
H -4.320 0.555 -0.775
C 3.081 -0.878 -2.348
C 1.444 -0.980 -0.366
C 2.449 -0.326 -1.270
H 2.597 -0.731 1.494
C -0.409 0.457 -1.013
Cl -5.153 0.980 3.972
C -3.883 0.727 0.200
H 1.576 -3.508 0.666
C -4.138 0.962 2.569
C 4.047 -0.009 -2.926
H 2.865 -1.873 -2.708
C 4.122 1.186 -2.271
C 2.074 -2.758 1.266
H 1.032 -1.841 -0.907
N 0.398 -0.027 0.010
S 3.022 1.266 -0.960
C 2.096 -1.481 0.891
C -2.499 0.920 0.302
C -1.679 0.888 -0.910
H -0.913 1.383 1.682
H 4.646 -0.256 -3.788
C -1.966 1.161 1.574
C -4.702 0.741 1.318
H 4.749 2.031 -2.501
C -2.775 1.180 2.704
H 0.081 0.490 -1.978
H -2.357 1.376 3.680
H -5.767 0.583 1.229

Harmonic vibrations (cm^-1): 16, 25, 38, 55, 66, 69, 123, 125, 177, 197, 215, 271, 299, 326, 358, 364, 414, 420, 451, 469, 528, 548, 592, 606, 634, 643, 660, 697, 713, 718, 733, 749, 771, 802, 827, 843, 852, 865, 874, 916, 950, 954, 965, 970, 991, 1014, 1033, 1060, 1078, 1101, 1120, 1126, 1139, 1172, 1199, 1215, 1226, 1242, 1290, 1304, 1312, 1319, 1330, 1336, 1400, 1420, 1427, 1461, 1478, 1495, 1535, 1581, 1608, 1643, 1691, 1700, 2983, 3145, 3162, 3175, 3182, 3188, 3193, 3208, 3211, 3212, 3224, 3240, 3253, 3544
Zero-point energy: 157.0 kcal/mol
Entropy at 298.15 K (vibrations below 60 cm^-1 counted as 60): 558.8 J/(mol K)
Rotational constants (GHz): 0.845, 0.127, 0.120

C=C[C@@H](N/C=C/c1ccc(F)cc1)OC(C)=O, C13H14FNO2:

31
C=C[C@@H](N/C=C/c1ccc(F)cc1)OC(C)=O
H 2.273 1.999 1.877
O 0.632 0.183 3.699
H -1.137 -0.392 -2.432
H -0.354 -0.529 -4.773
C 1.619 -2.301 -1.974
C 1.863 2.083 2.883
H -1.621 3.228 1.075
H -3.501 0.828 1.420
C 0.480 -1.567 -1.627
F 1.742 -1.818 -5.549
C 1.333 -1.739 -4.270
C -2.524 2.641 1.005
H -1.234 0.167 -0.334
C 0.086 -1.486 -0.220
C 2.055 -2.392 -3.291
H 2.614 1.804 3.612
C -2.591 1.409 1.500
H 0.552 -2.198 0.452
H -3.383 3.082 0.520
H 2.936 -2.956 -3.559
H -1.752 0.506 3.246
C -1.482 0.692 2.207
C -0.781 -0.597 0.285
H -0.667 -1.168 2.224
H 2.180 -2.802 -1.197
C 0.684 1.167 3.003
N -1.210 -0.578 1.610
C -0.231 -0.937 -2.657
H 1.553 3.115 3.029
C 0.193 -1.012 -3.976
O -0.327 1.569 2.211

Harmonic vibrations (cm^-1): 20, 22, 45, 59, 66, 91, 101, 129, 166, 171, 182, 252, 273, 309, 357, 384, 394, 422, 433, 474, 515, 542, 557, 583, 609, 646, 651, 718, 734, 759, 810, 823, 830, 860, 877, 917, 926, 952, 962, 971, 973, 985, 1021, 1032, 1035, 1074, 1110, 1116, 1133, 1178, 1203, 1248, 1267, 1283, 1296, 1318, 1320, 1335, 1341, 1374, 1404, 1416, 1441, 1454, 1480, 1488, 1514, 1554, 1636, 1657, 1701, 1715, 1788, 3066, 3093, 3141, 3144, 3163, 3181, 3182, 3183, 3183, 3192, 3214, 3215, 3259, 3576
Zero-point energy: 154.8 kcal/mol
Entropy at 298.15 K (vibrations below 60 cm^-1 counted as 60): 553.9 J/(mol K)
Rotational constants (GHz): 0.860, 0.190, 0.175

C=C[C@@H](N/C=C\c1ccc(F)cc1)OC(C)=O, C13H14FNO2:

31
C=C[C@@H](N/C=C\c1ccc(F)cc1)OC(C)=O
C 1.230 0.671 1.290
O -0.192 0.576 -2.456
C -0.626 -2.102 3.090
C -1.290 -1.356 4.043
H -2.046 2.344 -1.772
H -3.379 1.266 -2.247
H 1.729 1.551 1.673
C -2.341 1.523 -2.423
N 0.897 -0.676 -0.726
H 3.212 0.910 -4.128
O -1.856 -0.704 -1.649
H 2.800 -0.934 -2.601
H 1.478 1.516 -3.889
H 2.097 1.019 -0.585
C 2.246 0.793 -3.660
C 0.204 -1.446 2.187
H 0.081 -1.096 -0.302
H -0.186 1.728 3.283
H -0.751 -3.175 3.065
C 0.723 -0.502 -2.135
C 2.020 -0.218 -2.827
C 0.367 -0.056 2.227
H -2.197 1.845 -3.452
H 0.284 -1.422 -2.517
H -1.673 0.564 4.900
F -2.095 -1.982 4.919
C -1.477 0.336 -2.129
H 0.760 -2.031 1.468
C -0.311 0.655 3.225
C -1.144 0.017 4.134
C 1.438 0.387 -0.006

Harmonic vibrations (cm^-1): 17, 30, 51, 62, 68, 83, 97, 141, 154, 173, 204, 238, 279, 317, 370, 408, 424, 425, 464, 490, 521, 557, 572, 609, 636, 649, 666, 710, 746, 756, 761, 820, 839, 848, 869, 918, 922, 961, 962, 966, 982, 989, 1021, 1033, 1034, 1074, 1099, 1118, 1120, 1178, 1182, 1226, 1263, 1268, 1290, 1316, 1320, 1332, 1364, 1400, 1416, 1428, 1436, 1456, 1480, 1488, 1513, 1555, 1633, 1657, 1701, 1707, 1791, 3066, 3092, 3142, 3163, 3176, 3181, 3182, 3182, 3191, 3198, 3214, 3215, 3259, 3559
Zero-point energy: 155.1 kcal/mol
Entropy at 298.15 K (vibrations below 60 cm^-1 counted as 60): 549.9 J/(mol K)
Rotational constants (GHz): 0.857, 0.225, 0.204

C=C[C@@H](N/C=C/c1ccc(F)cc1)S(C)(=O)=O, C12H14FNO2S:

31
C=C[C@@H](N/C=C/c1ccc(F)cc1)S(C)(=O)=O
C -1.993 2.905 -2.425
H -0.766 -2.946 -0.665
O 2.234 -2.660 1.130
C -0.041 -1.675 2.000
H 0.668 -1.399 5.391
C 0.302 -2.758 -0.602
C 0.559 -1.114 4.356
C 0.165 2.990 -3.514
C -0.069 1.858 -1.373
H 0.850 -3.502 -1.176
H -2.047 1.938 -0.526
H -1.182 0.126 0.438
H 0.796 -0.097 4.081
S 0.835 -2.981 1.068
H -1.091 -1.772 1.712
H 1.449 -0.307 1.705
C -0.114 0.279 0.543
F -1.726 3.978 -4.498
H 0.766 3.313 -4.351
H 1.767 2.034 -2.471
H 0.554 -1.755 -0.935
C -1.426 2.201 -1.372
O 0.361 -4.256 1.523
H 1.632 1.163 -0.200
H -3.038 3.177 -2.426
C -1.184 3.286 -3.482
H -0.105 -3.013 3.739
C 0.132 -1.996 3.457
C 0.713 2.277 -2.456
N 0.443 -0.380 1.631
C 0.554 1.083 -0.298

Harmonic vibrations (cm^-1): 24, 26, 39, 66, 88, 94, 141, 172, 188, 194, 212, 242, 270, 296, 328, 348, 375, 386, 422, 438, 477, 494, 515, 529, 533, 583, 642, 650, 677, 724, 771, 785, 800, 821, 827, 858, 874, 954, 961, 965, 972, 973, 974, 994, 1025, 1032, 1049, 1114, 1168, 1178, 1192, 1205, 1208, 1255, 1270, 1293, 1316, 1322, 1328, 1336, 1352, 1364, 1373, 1442, 1446, 1460, 1466, 1512, 1554, 1635, 1657, 1691, 1711, 3056, 3059, 3147, 3161, 3162, 3164, 3174, 3181, 3188, 3196, 3215, 3216, 3256, 3550
Zero-point energy: 152.1 kcal/mol
Entropy at 298.15 K (vibrations below 60 cm^-1 counted as 60): 552.7 J/(mol K)
Rotational constants (GHz): 1.014, 0.157, 0.148

C=C[C@@H](N/C=C/c1ccc(N)cc1)OC, C12H16N2O:

31
C=C[C@@H](N/C=C/c1ccc(N)cc1)OC
H 0.758 0.050 1.802
H -0.313 3.712 -2.864
H -0.388 -1.828 2.545
C 0.570 -4.474 0.932
O -0.735 -4.008 1.226
H 2.423 5.510 -1.382
C -0.226 1.973 -1.613
C -2.448 -2.493 0.781
C 2.061 3.089 -0.540
H 2.186 1.333 0.658
C 0.226 3.200 -2.076
H 0.730 -4.509 -0.149
H -4.132 -1.339 1.271
C -0.093 -0.000 -0.124
H -3.017 -3.288 0.316
C 1.374 3.781 -1.539
H 1.168 5.575 -2.462
C -0.958 -2.695 0.767
N 1.872 4.989 -2.044
C 0.442 1.277 -0.601
H 0.644 -5.477 1.340
C -3.056 -1.430 1.298
N -0.196 -1.768 1.558
C 0.170 -0.516 1.089
H -1.125 1.546 -2.040
H -2.496 -0.622 1.748
H -0.764 -0.520 -0.796
H 1.330 -3.835 1.383
H 2.973 3.508 -0.134
H -0.588 -2.601 -0.264
C 1.608 1.859 -0.089

Harmonic vibrations (cm^-1): 30, 35, 58, 93, 106, 116, 136, 179, 183, 233, 256, 276, 324, 334, 369, 400, 415, 420, 452, 496, 505, 527, 602, 639, 653, 662, 683, 733, 803, 823, 827, 851, 881, 948, 953, 954, 967, 973, 991, 1016, 1031, 1036, 1092, 1130, 1143, 1145, 1184, 1198, 1211, 1227, 1262, 1303, 1310, 1312, 1343, 1354, 1360, 1374, 1379, 1451, 1468, 1472, 1496, 1516, 1523, 1558, 1625, 1656, 1673, 1694, 1704, 2981, 3012, 3086, 3149, 3151, 3163, 3164, 3167, 3169, 3174, 3181, 3187, 3244, 3561, 3598, 3662
Zero-point energy: 164.1 kcal/mol
Entropy at 298.15 K (vibrations below 60 cm^-1 counted as 60): 520.8 J/(mol K)
Rotational constants (GHz): 1.557, 0.221, 0.206

C=C[C@@H](N/C=C/c1ccc(N)cc1)S(C)(=O)=O, C12H16N2O2S:

33
C=C[C@@H](N/C=C/c1ccc(N)cc1)S(C)(=O)=O
C 1.149 0.377 1.343
C 1.558 1.486 2.090
H 4.188 -0.422 0.030
C -2.963 -1.205 -0.748
H 0.826 2.028 2.674
H -2.165 2.134 -2.373
C 2.877 1.916 2.091
H -0.869 0.350 2.164
H 5.836 0.994 1.064
H 3.161 2.784 2.672
C 3.449 0.124 0.604
N 5.161 1.704 1.290
H 1.868 -1.195 0.059
O -3.760 1.212 -0.147
S -3.368 0.480 -1.319
H -3.973 -1.536 -0.485
H -1.454 0.530 -2.699
H -0.288 -1.089 -0.478
H -2.671 -0.830 1.226
H -1.294 -3.644 -2.589
H -2.917 -1.851 -2.839
C -0.842 -0.761 0.392
H 5.445 2.229 2.100
H -1.176 1.332 -1.112
C -1.579 -3.041 -1.739
C -2.462 -2.055 -1.878
O -4.278 0.339 -2.422
C 2.131 -0.303 0.613
H -1.141 -3.276 -0.780
C 3.843 1.242 1.343
C -0.261 -0.016 1.342
C -1.869 1.183 -1.935
N -2.164 -1.221 0.445

Harmonic vibrations (cm^-1): 24, 29, 40, 71, 85, 122, 153, 180, 185, 192, 212, 253, 272, 282, 311, 323, 340, 364, 394, 404, 416, 445, 471, 517, 526, 558, 578, 636, 652, 663, 704, 730, 750, 814, 825, 829, 854, 861, 873, 922, 951, 962, 968, 975, 978, 983, 1031, 1035, 1060, 1090, 1125, 1146, 1150, 1199, 1220, 1252, 1272, 1294, 1308, 1320, 1333, 1342, 1349, 1358, 1367, 1379, 1446, 1456, 1465, 1468, 1513, 1560, 1626, 1657, 1674, 1690, 1709, 3035, 3058, 3142, 3156, 3162, 3166, 3167, 3178, 3182, 3182, 3185, 3192, 3251, 3562, 3566, 3668
Zero-point energy: 167.9 kcal/mol
Entropy at 298.15 K (vibrations below 60 cm^-1 counted as 60): 556.9 J/(mol K)
Rotational constants (GHz): 0.899, 0.182, 0.170